Electron affinities of radicals (calculated, gas phase, 298.15 K, ±0.03 eV):

radical                                          anion                                             electron affinity (eV)
CC12CCCSC1CCCC2([Si](C)(C)C)S(=O)(=O)[N]c1cnsn1  CC12CCCSC1CCCC2([Si](C)(C)C)S(=O)(=O)[N-]c1cnsn1  3.740